## Calculated isomers (isolated molecules, 298.15 K)

### C16H17NO (±0.012 eV)

isomer	ΔH relative to the lowest isomer listed (eV)
Nc1ccc([C@H]2CC[C@H]2Oc2ccccc2)cc1	0.085
Nc1ccc([C@H]2CC[C@@H]2Oc2ccccc2)cc1	0.000

### C7H11NO4 (±0.01 eV)

isomer	ΔH relative to the lowest isomer listed (eV)
CN(C)[C@H]1C(=O)OC[C@@H]1C(=O)O	0.000
CN(C)[C@H]1C(=O)OC[C@H]1C(=O)O	0.083

### C11H13NO6 (±0.012 eV)

isomer	ΔH relative to the lowest isomer listed (eV)
CC(=O)OC[C@H](O)[C@H](O)c1ccc([N+](=O)[O-])cc1	0.007
CC(=O)OC[C@H](O)[C@@H](O)c1ccc([N+](=O)[O-])cc1	0.000

### C8H10O4 (±0.02 eV)

isomer	ΔH relative to the lowest isomer listed (eV)
C=C[C@H]1C[C@@H](OC(C)=O)C(=O)O1	0.000
CO[C@H](Cc1ccco1)C(=O)O	0.537
COC(=O)C1=C[C@H](CC(=O)O)C1	0.540
CC(=O)CC(=O)/C=C(\O)C(C)=O	0.126

### C7H11N3O (±0.02 eV)

isomer	ΔH relative to the lowest isomer listed (eV)
CC(=O)c1cc(N(C)C)n[nH]1	0.055
N#CCNC(=O)NCC1CC1	0.000

### C5H8N2O2 (±0.008 eV)

isomer	ΔH relative to the lowest isomer listed (eV)
CC(=O)N/C=N\CC=O	0.067
CC(=O)N/C=N/CC=O	0.000